# Computed isomers (isolated molecules, 298.15 K)

## C3H7N3O (±0.007 eV)

isomer,ΔH relative to the lowest isomer listed (eV)
NC/N=C\C(N)=O,0.267
NC/N=C/C(N)=O,0.000

## C10H18N2OS (±0.01 eV)

isomer,ΔH relative to the lowest isomer listed (eV)
O/N=C/[C@H]1CCC[C@H]2CSCN[C@@H]2C1,0.167
O/N=C/[C@H]1CCC[C@H]2CSCN[C@H]2C1,0.119
O/N=C/[C@H]1CCC[C@@H]2CSCN[C@@H]2C1,0.081
O/N=C/[C@H]1CCC[C@@H]2CSCN[C@H]2C1,0.000

## C10H16N3O2P (±0.03 eV)

isomer,ΔH relative to the lowest isomer listed (eV)
COC(=O)c1cc(NN)nc(P(C)C)c1C,0.293
CP(C)C1([C@H](CC(=O)O)c2ncn[nH]2)CC1,0.000